Reaction enthalpies from bond strengths, computed (isolated molecules, 298.15 K, bond dissociation enthalpies in kcal/mol, ±0.6 kcal/mol)

C=Cc1cccc(OCCN)c1 + ClCl → C=Cc1cccc(OCC(N)Cl)c1 + Cl: ΔH -34.1 kcal/mol
  broken: C-H in C=Cc1cccc(OCCN)c1 92.1, Cl-Cl in ClCl 57.8
  formed: C-Cl in C=Cc1cccc(OCC(N)Cl)c1 81.0, H-Cl in Cl 103.0